**Conformers of CCO[C@@H]1Cc2c(O[C@@H]3CC[C@@H]4OCC[C@@H]4C3)c[nH]c2CO1, computed (isolated molecules, atoms numbered as in the SMILES, hydrogens last, from a machine-learned potential, ±0.1 kcal/mol)**

conformer,shape,energy above the lowest (kcal/mol)
1,C1-C2-O3-C4 172°; C2-O3-C4-C5 -172°; C6-C7-O8-C9 175°; C7-O8-C9-C10 -77°; O8 on C9 equatorial; O13 on C12 axial; C15 on C16 equatorial,0.00
2,C1-C2-O3-C4 -180°; C2-O3-C4-C5 -171°; C6-C7-O8-C9 -177°; C7-O8-C9-C10 -161°,3.10
3,C1-C2-O3-C4 177°; C2-O3-C4-C5 -171°; C6-C7-O8-C9 -178°; C7-O8-C9-C10 -165°,3.59
4,C1-C2-O3-C4 177°; C2-O3-C4-C5 -171°; C6-C7-O8-C9 179°; C7-O8-C9-C10 -160°,3.74
5,C1-C2-O3-C4 164°; C2-O3-C4-C5 59°; C6-C7-O8-C9 -94°; C7-O8-C9-C10 61°; O8 on C9 equatorial; O13 on C12 axial; C15 on C16 equatorial,4.44